# Electron affinities of radicals, calculated (gas phase, 298.15 K, ±3 kJ/mol)

radical	anion	electron affinity (kJ/mol)
CC(=O)[CH]NCC1CC1	CC(=O)[CH-]NCC1CC1	109
CC(=O)C[N]CC1CC1	CC(=O)C[N-]CC1CC1	130
[NH]c1cccc(C=CC[N+](=O)[O-])c1	[NH-]c1cccc(C=CC[N+](=O)[O-])c1	197
[CH2]C(=O)CNCC1CC1	[CH2-]C(=O)CNCC1CC1	201
C#Cc1ncc(NC(=O)C2CC(CC[O])SC2C(F)(F)F)nn1	C#Cc1ncc(NC(=O)C2CC(CC[O-])SC2C(F)(F)F)nn1	256
C#Cc1ncc(NC(=O)[C]2CC(CCO)SC2C(F)(F)F)nn1	C#Cc1ncc(NC(=O)[C-]2CC(CCO)SC2C(F)(F)F)nn1	294
[C]#Cc1ncc(NC(=O)C2CC(CCO)SC2C(F)(F)F)nn1	[C-]#Cc1ncc(NC(=O)C2CC(CCO)SC2C(F)(F)F)nn1	378
C#Cc1ncc([N]C(=O)C2CC(CCO)SC2C(F)(F)F)nn1	C#Cc1ncc([N-]C(=O)C2CC(CCO)SC2C(F)(F)F)nn1	390